**Isomers (calculated, isolated molecules, 298.15 K)**

**C15H22 (±0.011 eV)**

isomer                            ΔH relative to the lowest isomer listed (eV)
CC(C)[C@H]1CC[C@@H](c2ccccc2)CC1  0.115
CC(C)[C@H]1CC[C@H](c2ccccc2)CC1   0.000

**C9H11NO2 (±0.02 eV)**

isomer                 ΔH relative to the lowest isomer listed (eV)
CCc1ccc(C(=O)OC)nc1    0.649
CCc1ccc(OC(C)=O)cn1    0.552
CCc1ccc(C(=O)OC)cn1    0.495
CCc1ccc(OC(C)=O)nc1    0.431
CC(C)c1ccc(C(=O)O)nc1  0.008
CC(C)c1ccc(C(=O)O)cn1  0.000

**C15H16F2N2O3S (±0.014 eV)**

isomer                                               ΔH relative to the lowest isomer listed (eV)
CC(=O)CC(C)(C)C#C[C@@H](O)c1nc(/C(F)=C/C=N\O)c(F)s1  0.060
CC(=O)CC(C)(C)C#C[C@@H](O)c1nc(/C(F)=C\C=N\O)c(F)s1  0.054
CC(=O)CC(C)(C)C#C[C@@H](O)c1nc(/C(F)=C\C=N/O)c(F)s1  0.028
CC(=O)CC(C)(C)C#C[C@@H](O)c1nc(/C(F)=C/C=N/O)c(F)s1  0.000

**C11H14N2O3 (±0.03 eV)**

isomer                      ΔH relative to the lowest isomer listed (eV)
COC(=O)CNc1cccc(NC(C)=O)c1  0.320
COC(=O)c1cccc(NCNC(C)=O)c1  0.191
CC(=O)NCNc1cccc(OC(C)=O)c1  0.131
CC(=O)NCC(=O)Nc1cccc(CO)c1  0.072
CC(=O)Nc1cccc(NCOC(C)=O)c1  0.000

**C9H15P (±0.009 eV)**

isomer               ΔH relative to the lowest isomer listed (eV)
CP(C)/C=C\C=C/C1CC1  0.050
CP(C)/C=C\C=C\C1CC1  0.043
CP(C)/C=C/C=C/C1CC1  0.010
CP(C)/C=C/C=C\C1CC1  0.000

**C8H9NO2 (±0.009 eV)**

isomer               ΔH relative to the lowest isomer listed (eV)
CC(=O)C/N=C\c1ccco1  0.094
CC(=O)C/N=C/c1ccco1  0.000